Geometry and vibrations of Brc1c[nH]c(Br)n1, C3H2Br2N2, computed (isolated molecules, Å, at the energy minimum):

9
Brc1c[nH]c(Br)n1 C3H2Br2N2
N 1.27 0.46 -0.24
Br 0.30 0.92 -2.86
N -0.86 -0.11 -0.52
H -1.26 -0.81 1.49
C 0.76 -0.04 0.93
C -0.55 -0.40 0.80
H -1.73 -0.24 -0.98
C 0.27 0.39 -1.08
Br 1.80 -0.17 2.47

Frequencies (harmonic, cm-1): 134, 143, 272, 284, 349, 462, 518, 637, 687, 746, 950, 983, 1099, 1177, 1224, 1328, 1458, 1480, 1553, 3298, 3672
Zero-point energy: 32.1 kcal/mol
Entropy at 298.15 K (vibrations below 60 cm^-1 counted as 60): 356.8 J/(mol K)
Rotational constants (GHz): 5.152, 0.390, 0.363